# Geometry and vibrations of CC(=O)Oc1cncnc1, C6H6N2O2 (calculated, gas phase, Å, at the energy minimum)

16
CC(=O)Oc1cncnc1 C6H6N2O2
C 1.914 -0.900 2.240
C 0.857 -0.944 1.183
O 0.174 -1.882 0.892
O 0.757 0.281 0.573
C -0.207 0.433 -0.406
C -1.089 1.492 -0.299
N -1.999 1.738 -1.242
C -2.005 0.901 -2.278
N -1.197 -0.141 -2.475
C -0.289 -0.375 -1.529
H 1.603 -0.215 3.027
H 2.843 -0.521 1.821
H 2.055 -1.894 2.648
H -1.053 2.153 0.557
H -2.743 1.089 -3.045
H 0.376 -1.216 -1.668

Harmonic vibrations (cm^-1): 41, 69, 93, 125, 256, 333, 380, 419, 489, 556, 595, 626, 707, 735, 833, 907, 942, 976, 1006, 1028, 1057, 1072, 1138, 1196, 1216, 1244, 1264, 1367, 1411, 1448, 1472, 1480, 1487, 1613, 1628, 1832, 3069, 3144, 3185, 3187, 3200, 3204
Zero-point energy: 74.4 kcal/mol
Entropy at 298.15 K (vibrations below 60 cm^-1 counted as 60): 393.0 J/(mol K)
Rotational constants (GHz): 3.838, 0.842, 0.742